**Calculated bond lengths and angles of CS[C@H]1CCC[C@]2(Cl)CN(C=O)CC[C@H]2S1 (isolated molecules, atoms numbered as in the SMILES, hydrogens last)**

| bond | length (Å) |
| --- | --- |
| C1-S2 | 1.798 |
| S2-C3 | 1.803 |
| C3-C4 | 1.528 |
| C4-C5 | 1.526 |
| C5-C6 | 1.533 |
| C6-C7 | 1.531 |
| C7-Cl8 | 1.801 |
| C7-C9 | 1.537 |
| C9-N10 | 1.437 |
| N10-C11 | 1.361 |
| C11=O12 | 1.212 |
| N10-C13 | 1.450 |
| C13-C14 | 1.525 |
| C14-C15 | 1.527 |
| C15-S16 | 1.812 |
| S16-C3 | 1.818 |
| C15-C7 | 1.536 |

| angle | value (degrees) |
| --- | --- |
| C1-S2-C3 | 100.0 |
| S2-C3-C4 | 107.7 |
| S2-C3-S16 | 110.3 |
| C4-C3-S16 | 114.2 |
| C3-C4-C5 | 115.1 |
| C4-C5-C6 | 116.1 |
| C5-C6-C7 | 116.9 |
| C6-C7-Cl8 | 108.7 |
| C6-C7-C9 | 108.8 |
| C6-C7-C15 | 114.8 |
| Cl8-C7-C9 | 106.5 |
| Cl8-C7-C15 | 109.9 |
| C9-C7-C15 | 107.8 |
| C7-C9-N10 | 112.6 |